Effects of one substituent (calculated, gas phase, 298.15 K, ±0.5 kcal/mol)

**Bond dissociation enthalpy**

| substituent | molecule | product | bond dissociation enthalpy (kcal/mol) |
| --- | --- | --- | --- |
| silyl | COC(O)([SiH3])CNC(C)=O | COC(O)([SiH3])[CH]NC(C)=O + [H] | 93.4 |
| difluoromethyl | COC(O)(CNC(C)=O)C(F)F | COC(O)([CH]NC(C)=O)C(F)F + [H] | 94.5 |
| ethynyl | C#CC(O)(CNC(C)=O)OC | C#CC(O)([CH]NC(C)=O)OC + [H] | 96.3 |
| carboxy | COC(O)(CNC(C)=O)C(=O)O | COC(O)([CH]NC(C)=O)C(=O)O + [H] | 96.9 |
| H | COC(O)CNC(C)=O | COC(O)[CH]NC(C)=O + [H] | 97.5 |
| hydroxy | COC(O)(O)CNC(C)=O | COC(O)(O)[CH]NC(C)=O + [H] | 97.9 |

| substituent | molecule | product | bond dissociation enthalpy (kcal/mol) |
| --- | --- | --- | --- |
| methyl | C=CCC(C)(O)OC | [CH2]OC(C)(O)CC=C + [H] | 96.2 |
| H | C=CCC(O)OC | [CH2]OC(O)CC=C + [H] | 97.0 |
| 4-nitrophenyl | C=CCC(O)(OC)c1ccc([N+](=O)[O-])cc1 | [CH2]OC(O)(CC=C)c1ccc([N+](=O)[O-])cc1 + [H] | 97.5 |
| methoxy | C=CCC(O)(OC)OC | [CH2]OC(O)(CC=C)OC + [H] | 97.6 |
| 2-thienyl | C=CCC(O)(OC)c1cccs1 | [CH2]OC(O)(CC=C)c1cccs1 + [H] | 97.9 |
| dimethylamino | C=CCC(O)(OC)N(C)C | [CH2]OC(O)(CC=C)N(C)C + [H] | 98.7 |
| 2-furyl | C=CCC(O)(OC)c1ccco1 | [CH2]OC(O)(CC=C)c1ccco1 + [H] | 98.8 |

**Proton affinity**

| substituent | molecule | product | proton affinity (kcal/mol) |
| --- | --- | --- | --- |
| methylsulfonyl | CS(=O)(=O)c1cc(C(N)=O)[nH]n1 | CS(=O)(=O)c1cc(C(N)=O)[nH][nH+]1 | 204.2 |
| carboxy | NC(=O)c1cc(C(=O)O)n[nH]1 | NC(=O)c1cc(C(=O)O)[nH+][nH]1 | 207.9 |
| mercapto | NC(=O)c1cc(S)n[nH]1 | NC(=O)c1cc(S)[nH+][nH]1 | 211.2 |
| H | NC(=O)c1ccn[nH]1 | NC(=O)c1cc[nH+][nH]1 | 211.7 |
| methoxycarbonyl | COC(=O)c1cc(C(N)=O)[nH]n1 | COC(=O)c1cc(C(N)=O)[nH][nH+]1 | 211.8 |
| methylthio | CSc1cc(C(N)=O)[nH]n1 | CSc1cc(C(N)=O)[nH][nH+]1 | 214.9 |
| methoxy | COc1cc(C(N)=O)[nH]n1 | COc1cc(C(N)=O)[nH][nH+]1 | 215.2 |
| methyl | Cc1cc(C(N)=O)[nH]n1 | Cc1cc(C(N)=O)[nH][nH+]1 | 216.2 |
| acetoxy | CC(=O)Oc1cc(C(N)=O)[nH]n1 | CC(=O)Oc1cc(C(N)=O)[nH][nH+]1 | 216.2 |
| isopropyl | CC(C)c1cc(C(N)=O)[nH]n1 | CC(C)c1cc(C(N)=O)[nH][nH+]1 | 218.1 |
| carboxymethyl | NC(=O)c1cc(CC(=O)O)n[nH]1 | NC(=O)c1cc(CC(=O)O)[nH+][nH]1 | 219.7 |
| benzyl | NC(=O)c1cc(Cc2ccccc2)n[nH]1 | NC(=O)c1cc(Cc2ccccc2)[nH+][nH]1 | 220.9 |
| dimethylamino | CN(C)c1cc(C(N)=O)[nH]n1 | CN(C)c1cc(C(N)=O)[nH][nH+]1 | 223.1 |